Distorted molecules: calculated positions (Å), relaxed positions (Å), forces (kcal/mol/Å, ±0.2) and work on the way back, half of force times distance (kcal/mol); atoms in the order of the SMILES, hydrogens last

## Cc1ccc(/C=C/C=C/C=C\CCl)cc1

{"atoms": ["C", "C", "C", "C", "C", "C", "C", "C", "C", "C", "C", "C", "Cl", "C", "C", "H", "H", "H", "H", "H", "H", "H", "H", "H", "H", "H", "H", "H", "H", "H"],
 "positions": [[-4.318, -0.276, 4.289], [-3.489, 0.187, 2.98], [-3.595, 1.089, 2.015], [-2.768, 1.251, 1.177], [-1.621, 0.672, 0.834], [-0.512, 0.86, -0.214], [0.416, 0.178, -0.79], [1.103, 0.593, -1.711], [2.253, 0.017, -2.166], [3.177, 0.251, -3.419], [4.219, -0.241, -3.883], [4.939, -1.551, -3.2], [6.513, -1.084, -2.335], [-1.389, -0.431, 1.759], [-2.221, -0.616, 2.807], [-4.256, 0.593, 4.941], [-3.921, -1.135, 4.679], [-5.345, -0.249, 3.764], [-4.625, 1.704, 2.2], [-2.939, 2.135, 0.343], [-0.984, 1.692, -0.985], [0.689, -0.705, 0.002], [0.947, 1.428, -2.323], [2.678, -0.984, -1.696], [2.681, 1.221, -3.742], [4.686, 0.096, -4.596], [5.165, -2.248, -3.895], [4.322, -1.978, -2.409], [-0.487, -0.925, 1.744], [-2.003, -1.472, 3.59]],
 "relaxed_positions": [[-4.274, -0.182, 4.153], [-3.342, 0.068, 3.002], [-3.601, 1.079, 2.079], [-2.728, 1.33, 1.03], [-1.563, 0.574, 0.86], [-0.682, 0.876, -0.265], [0.437, 0.212, -0.616], [1.243, 0.583, -1.751], [2.355, -0.081, -2.134], [3.147, 0.321, -3.274], [4.255, -0.282, -3.739], [4.867, -1.509, -3.17], [6.43, -1.122, -2.362], [-1.306, -0.444, 1.787], [-2.181, -0.688, 2.834], [-4.177, 0.601, 4.906], [-4.06, -1.134, 4.632], [-5.312, -0.19, 3.822], [-4.496, 1.679, 2.182], [-2.949, 2.12, 0.326], [-0.979, 1.723, -0.874], [0.769, -0.646, -0.041], [0.923, 1.447, -2.325], [2.668, -0.94, -1.552], [2.802, 1.209, -3.794], [4.767, 0.149, -4.589], [5.111, -2.231, -3.944], [4.246, -1.987, -2.42], [-0.416, -1.05, 1.694], [-1.959, -1.481, 3.537]],
 "forces": [[-37.3, 114.0, -117.5], [103.1, -142.1, 84.6], [-329.7, 20.5, 249.2], [179.1, 194.4, -359.0], [114.6, -126.8, 39.9], [-203.9, 133.5, -21.9], [-95.4, -179.5, 297.0], [227.4, 57.3, -257.6], [87.3, -112.6, -11.7], [-211.9, 136.9, 106.7], [43.2, -195.4, 152.9], [-32.6, 96.4, 43.5], [-22.5, -4.2, -17.0], [-12.2, 55.0, -18.8], [-59.8, -26.6, 64.6], [-4.7, -7.2, 9.6], [10.8, -48.7, 17.4], [24.0, -19.5, 40.8], [58.0, -19.1, -29.0], [-2.7, -37.9, 46.8], [33.3, -28.2, 44.0], [3.8, 32.2, -60.9], [-30.6, 36.5, -7.6], [-33.1, 46.2, -3.5], [30.4, -22.7, -23.3], [106.7, 80.7, -169.8], [20.6, -47.2, -49.5], [1.9, 3.2, -6.5], [41.1, -31.9, -5.1], [-9.0, 42.9, -38.4]],
 "work": [[12.5], [17.0], [8.9], [37.6], [10.1], [19.0], [21.8], [20.8], [9.8], [15.7], [15.8], [3.9], [1.2], [-1.1], [0.6], [-0.4], [-1.2], [1.0], [4.2], [-0.1], [2.1], [2.4], [0.7], [0.9], [2.6], [5.9], [0.3], [-0.1], [3.6], [0.6]]}

Sum of the work: 216.0 kcal/mol. Energy above the relaxed shape: 210.7 kcal/mol

## CC(=O)NCOC(=O)/C=C\OC(C)=O

{"atoms": ["C", "C", "O", "N", "C", "O", "C", "O", "C", "C", "O", "C", "C", "O", "H", "H", "H", "H", "H", "H", "H", "H", "H", "H", "H"],
 "positions": [[2.727, 0.245, -3.407], [2.175, 1.252, -2.641], [2.995, 2.363, -2.31], [0.961, 1.379, -2.143], [0.497, 2.427, -1.203], [0.695, 1.929, 0.23], [-0.246, 0.857, 0.453], [-0.986, 0.193, -0.209], [-0.076, 0.686, 1.856], [-0.779, -0.465, 2.58], [-1.641, -1.184, 2.121], [-2.125, -2.067, 2.919], [-3.056, -3.114, 1.917], [-1.809, -2.279, 3.989], [3.369, -0.464, -2.763], [1.811, -0.338, -3.816], [3.304, 0.611, -4.42], [0.426, 0.436, -2.16], [-0.428, 2.43, -1.418], [1.161, 3.254, -1.26], [0.706, 1.251, 2.525], [-0.33, -0.488, 3.657], [-3.436, -3.7, 2.562], [-2.34, -3.491, 1.264], [-3.791, -2.247, 1.487]],
 "relaxed_positions": [[2.674, 0.233, -3.408], [2.273, 1.414, -2.56], [3.035, 2.326, -2.313], [0.985, 1.385, -2.094], [0.503, 2.362, -1.183], [0.641, 1.958, 0.192], [-0.162, 0.934, 0.545], [-0.911, 0.386, -0.23], [0.024, 0.614, 1.967], [-0.6, -0.37, 2.621], [-1.489, -1.196, 2.011], [-2.081, -2.156, 2.796], [-3.011, -2.978, 1.964], [-1.857, -2.283, 3.965], [3.366, -0.38, -2.835], [1.827, -0.377, -3.713], [3.199, 0.598, -4.286], [0.419, 0.568, -2.238], [-0.546, 2.563, -1.374], [1.113, 3.251, -1.273], [0.722, 1.221, 2.52], [-0.435, -0.567, 3.67], [-3.521, -3.697, 2.595], [-2.442, -3.488, 1.19], [-3.725, -2.326, 1.468]],
 "forces": [[13.7, -101.4, -98.7], [109.8, 251.2, 100.5], [-74.8, -119.9, -42.5], [-49.2, -80.1, 0.2], [174.1, -81.2, 48.7], [-60.1, -17.9, -90.6], [50.7, 39.9, 64.6], [1.1, 15.8, -46.2], [-33.1, -100.0, 120.4], [234.0, 245.2, 47.3], [-74.6, -21.5, -101.5], [-104.5, -134.8, -123.5], [36.9, 225.7, -30.2], [29.5, -13.2, 134.1], [-20.2, 27.1, -28.0], [37.0, 5.2, 10.8], [-28.7, -15.6, 69.4], [12.6, 58.6, 5.4], [-157.0, 26.9, -20.2], [-0.1, 17.7, -9.9], [-40.8, -28.1, -39.9], [-37.0, -16.7, -42.9], [-71.7, -103.4, 92.3], [17.2, -15.0, -31.4], [35.2, -64.7, 11.8]],
 "work": [[0.3], [29.8], [0.8], [-0.8], [3.6], [3.1], [6.6], [2.1], [8.6], [33.6], [0.0], [11.3], [15.5], [-2.3], [2.2], [0.8], [6.3], [3.6], [10.6], [0.0], [0.2], [2.3], [4.4], [0.3], [3.6]]}

Sum of the work: 146.4 kcal/mol. Energy above the relaxed shape: 155.8 kcal/mol